# Conformers, calculated (gas phase, atoms numbered as in the SMILES, hydrogens last, ±0.1 kcal/mol)

## CN(c1ccccc1)[C@H]1CCCCC[C@H]2CCCO[C@]21S(N)(=O)=O

conformer	shape	energy above the lowest (kcal/mol)
1	C1-N2-C3-C4 -6°; C1-N2-C9-C10 -57°; O19-C20-S21-N22 157°; C20-S21-N22-H51 140°; C14 on C15 axial; S21 on C20 axial; C9 on C20 equatorial	0.00
2	C1-N2-C3-C4 4°; C1-N2-C9-C10 -52°; O19-C20-S21-N22 42°; C20-S21-N22-H51 89°; C14 on C15 axial; S21 on C20 axial; C9 on C20 equatorial	2.47
3	C1-N2-C3-C4 -171°; C1-N2-C9-C10 -51°; O19-C20-S21-N22 47°; C20-S21-N22-H51 48°	3.47
4	C1-N2-C3-C4 -32°; C1-N2-C9-C10 -59°; O19-C20-S21-N22 155°; C20-S21-N22-H51 -60°; C14 on C15 axial; S21 on C20 axial; C9 on C20 equatorial	4.04

## CN(c1ccccc1)[C@H]1CCCCC[C@@H]2CCCO[C@@]21S(N)(=O)=O

conformer	shape	energy above the lowest (kcal/mol)
1	C1-N2-C3-C4 -177°; C1-N2-C9-C10 -28°; O19-C20-S21-N22 -41°; C20-S21-N22-H51 86°; C14 on C15 axial; S21 on C20 axial; C9 on C20 equatorial	0.00
2	C1-N2-C3-C4 -3°; C1-N2-C9-C10 -27°; O19-C20-S21-N22 -41°; C20-S21-N22-H51 87°; C14 on C15 axial; S21 on C20 axial; C9 on C20 equatorial	1.99
3	C1-N2-C3-C4 -36°; C1-N2-C9-C10 144°; O19-C20-S21-N22 -39°; C20-S21-N22-H51 167°; C14 on C15 axial; S21 on C20 axial; C9 on C20 equatorial	3.97
4	C1-N2-C3-C4 -92°; C1-N2-C9-C10 36°; O19-C20-S21-N22 -50°; C20-S21-N22-H51 -47°; C14 on C15 axial; S21 on C20 axial; C9 on C20 equatorial	4.20

## CN(c1ccccc1)[C@H]1CCCNCC1

conformer	shape	energy above the lowest (kcal/mol)
1	C1-N2-C3-C4 19°; C1-N2-C9-C10 -53°	0.00
2	C1-N2-C3-C4 -6°; C1-N2-C9-C10 -64°	0.41
3	C1-N2-C3-C4 6°; C1-N2-C9-C10 -55°	0.53
4	C1-N2-C3-C4 -3°; C1-N2-C9-C10 -62°	0.67